Calculated geometry (gas phase, Å, at the energy minimum)

29
C14H14O
H -0.8016 -1.7159 -1.5863
H 1.5042 3.0688 0.4636
H -2.4098 -1.8105 -0.8787
H -1.7563 -1.4222 3.7923
H -2.2553 0.2006 -2.2329
C 0.2608 -1.3848 3.0850
H -0.0312 0.3580 -3.3680
C -0.8669 -1.3526 0.5192
C 1.0749 -1.3580 1.9585
C -0.4773 1.0088 -1.3726
H -2.7583 -1.3855 1.5328
C 0.3061 0.9504 -2.5259
C 1.1724 2.4766 -0.3777
H 1.1631 -1.3098 -0.1855
H -2.4116 0.6558 -0.5405
H 2.0990 1.5935 -3.5123
C 0.5172 -1.3461 0.6852
H 2.8762 2.9558 -1.5953
C 1.9446 2.4112 -1.5323
C -1.7405 0.2007 -1.2706
C -0.0288 1.7794 -0.3006
H -0.6213 1.8236 0.6040
O 2.4248 -1.3404 2.1594
C 1.5077 1.6452 -2.6086
C -1.6824 -1.3779 1.6491
H 2.8627 -1.2742 1.3079
C -1.1177 -1.3962 2.9203
C -1.4696 -1.2576 -0.8546
H 0.7146 -1.3966 4.0651

Structure: Oc1cccc(CCc2ccccc2)c1

23
C7H14ClN
H -1.0960 -0.7906 1.8178
H -0.3643 -2.9067 -1.2179
C -1.0597 -1.2413 0.8343
C 0.5000 -2.7466 -0.5809
H 1.1364 2.3041 -1.1942
H -1.8887 1.5250 -1.1203
H 0.3349 1.0696 -2.1845
H 1.1323 -1.2934 0.9226
H 0.7953 2.3085 1.2931
N -0.4999 -0.4816 -0.2736
H 1.5600 0.7294 1.3264
C 0.8338 1.2576 -1.2354
H -2.0598 1.4973 0.6388
H 1.7277 0.6349 -1.1936
C -0.1006 0.9266 -0.0792
H -1.1631 2.8081 -0.1359
H -0.0113 0.9800 2.1081
C 0.6001 1.2378 1.2435
C -1.3828 1.7418 -0.1809
C 0.2906 -1.5545 0.2922
Cl 1.9071 -2.4976 -1.6616
H -1.9046 -1.8678 0.5820
H 0.7124 -3.6404 -0.0008

Structure: CC(C)(C)[N@]1C[C@H]1CCl

19
C6H11NO
H -1.7006 0.0407 2.2284
H -1.9324 -1.7614 0.5129
H -2.0515 0.6864 0.6254
O 2.4332 -0.2063 -2.4938
H -0.3317 -1.9097 -1.1701
H 1.5946 -0.8028 -0.1628
C 0.5942 1.1065 -0.1259
H -0.0762 1.6670 -0.7833
C 0.8063 -0.2848 -0.7262
N -0.4615 -1.0028 -0.7399
H 0.4815 0.1438 -2.8662
H -0.2252 2.0051 1.6547
H -0.3276 -1.7392 1.2547
H 0.6973 0.5390 1.9433
H 1.5503 1.6298 -0.0951
C -0.0212 1.0075 1.2650
C 1.2815 -0.1112 -2.1466
C -1.0149 -1.1815 0.6010
C -1.2961 0.1739 1.2246

Structure: O=C[C@H]1CCCCN1

18
C6H6FNO4
O -1.2207 0.0209 1.7359
H -1.9817 -2.1304 1.9337
O -1.5718 -2.0893 1.0593
O -2.4460 0.2680 -1.5697
H 1.1151 0.4703 1.7257
H 1.5692 -0.4944 -1.1250
C -1.1147 -0.8433 0.9057
C 1.6643 -0.0497 0.9457
C -0.4680 -0.6350 -0.4458
F 1.7904 -1.3793 1.3239
H -0.4860 -1.5694 -0.9981
H 2.6578 0.3777 0.8392
N -0.5397 1.5339 -1.3430
C 0.9372 -0.0063 -0.3813
C -1.3140 0.4009 -1.1929
O 1.5604 2.3136 -0.8168
H -0.8981 2.3831 -1.7496
C 0.7463 1.4285 -0.8467

Structure: O=C(O)[C@H]1C(=O)NC(=O)[C@H]1CF

18
C6H6FNO4
H -0.2471 0.8983 -1.1835
O 2.4682 1.0611 -0.5248
F -1.6140 -1.0032 -1.7401
O 0.7286 2.8995 0.5083
H -2.6392 -0.2053 -0.2029
C 0.0906 0.6681 -0.1684
H 1.4929 2.5692 -0.0002
C -0.1582 1.9181 0.6647
H -2.2194 -1.9394 -0.0660
N 1.6591 -1.0555 -0.1186
C 0.4563 -1.6803 0.2106
O 0.3167 -2.8605 0.3697
C -1.8718 -0.9565 -0.3757
H 2.5292 -1.5565 -0.2075
O -1.1180 2.0192 1.3763
C 1.5555 0.2969 -0.2977
H -0.8311 -0.4822 1.4085
C -0.5983 -0.5911 0.3470

Structure: O=C(O)[C@H]1C(=O)NC(=O)[C@@H]1CF

29
C6H10BF2N5O5
C 0.0040 -0.8866 0.6295
N -1.7750 -1.4075 -2.0647
O 0.2366 -2.0698 0.5910
H 2.1819 -0.7700 -3.7226
C 0.7298 -0.7794 2.8352
H 1.7034 -1.1859 2.5516
C -0.6320 -0.8551 -1.6733
F 2.4668 -1.1716 -1.7900
N -0.6798 1.1842 -0.4337
N -0.5182 -0.1908 -0.4458
H 0.1640 1.7114 -0.5809
H 2.7723 0.6508 3.4573
H -2.9489 0.0945 -0.1860
H 0.0472 -1.5723 3.1227
O -1.9867 3.1320 -0.0598
C 0.3175 -1.0213 -2.6912
O -3.0815 1.0293 -0.0127
F 1.7929 0.7691 -2.5087
O 0.8103 0.1208 3.8616
N -0.2506 -1.6770 -3.6972
O 0.1911 -0.0907 1.6806
N -1.4825 -1.8771 -3.2636
H 1.5355 1.7646 2.8217
C 1.8027 1.1149 3.6540
B -1.9478 1.7723 -0.1572
H -2.8777 3.4491 0.0885
C 1.7301 -0.5702 -2.7542
H -2.1623 -2.3638 -3.8199
H 1.8569 1.6963 4.5679

Structure: COCOC(=O)N(NB(O)O)c1n[nH]nc1C(F)F